Calculated heats of reaction (isolated molecules, 298.15 K, ±3 kJ/mol)

reaction: type | reaction enthalpy (kJ/mol) | ΔG (kJ/mol)
- COc1cncc(N)c1 + chlorine, ClCl -> COc1cc(N)cnc1Cl + hydrogen chloride, Cl: chlorination of the aromatic ring | -121.3 | -119.1
- COc1cncc(N)c1 + nitric acid, O[N+](=O)[O-] -> COc1cnc([N+](=O)[O-])c(N)c1 + water, O: nitration of the aromatic ring with nitric acid | -134.3 | -127.7
- COc1cncc(N)c1 + chlorine, ClCl -> COc1cncc(N)c1Cl + hydrogen chloride, Cl: chlorination of the aromatic ring | -121.1 | -118.1
- COc1cncc(N)c1 + chlorine, ClCl -> Nc1cncc(OCCl)c1 + hydrogen chloride, Cl: chlorination of a saturated carbon | -125.2 | -122.5